Calculated geometry (isolated molecules, Å, at the energy minimum)

29
C12H14FNO
H -0.8927 -0.7939 3.7393
H 1.8578 3.1987 -1.0959
C 0.2445 1.0905 -1.8757
H -0.8630 0.4037 1.6807
C 0.2563 2.5256 -2.3807
H -0.0258 0.3935 -2.6746
F -0.3064 -5.2271 4.0005
H 0.6410 1.9663 -4.4454
C 1.0572 2.6137 -3.6735
N -0.5571 -0.4529 -0.1700
C -0.2513 -4.1473 1.9203
C -0.6766 -0.5040 1.1002
C 0.8262 3.4714 -1.3306
C -0.7118 -1.7343 3.2356
C -0.7246 0.8299 -0.7532
H 1.2406 0.7810 -1.5448
H -0.2317 -2.9729 0.1214
H 0.8299 4.4976 -1.6971
C -0.5733 -1.7558 1.8481
H 1.0668 3.6341 -4.0557
O -1.6019 1.5907 -0.4155
H -0.7291 -2.9136 5.0508
C -0.6246 -2.9066 3.9767
H -0.0725 -5.0990 1.4432
C -0.3411 -2.9713 1.1962
H 0.2421 3.4434 -0.4126
H 2.0931 2.3120 -3.5051
C -0.3954 -4.0892 3.2992
H -0.7768 2.8159 -2.5817

Structure: CC(C)CC(=O)/N=C/c1ccc(F)cc1

16
C7H5NO3
H -2.8923 -1.4340 -0.2394
H 2.0489 2.4202 0.5169
O 1.3749 3.0915 0.7198
H 0.6826 -2.6245 -0.6958
O -0.8535 3.0362 0.8090
C 0.2864 1.0275 0.2496
C -1.9236 -1.9328 -0.4066
C -0.7245 -1.0688 -0.2393
C 0.5555 -1.5867 -0.4254
H 2.6532 -1.1054 -0.3917
C 0.1940 2.4817 0.6204
C -0.8679 0.2670 0.1060
C 1.6434 -0.7443 -0.2573
N 1.5164 0.5448 0.0749
H -1.8329 0.7279 0.2636
O -1.8604 -3.1005 -0.7047

Structure: O=Cc1ccnc(C(=O)O)c1

24
C10H12O2
H -1.2369 -4.2968 1.8059
C -0.5723 -3.5823 1.3422
H -1.2177 4.0852 -0.7166
C -0.5039 0.7698 -0.1752
H -0.2596 2.4953 1.0305
H -1.7576 -1.8641 1.9032
H 0.8067 -5.0704 0.6442
H 1.7930 -1.0028 -0.3025
H 1.1854 2.4462 -1.6683
C 0.7016 3.3805 -1.3882
C -0.8724 -2.2257 1.4011
C 1.1414 -1.7309 0.1558
C 0.5758 -4.0161 0.6902
H -1.3017 2.7354 -1.8347
C -0.7471 3.1398 -0.9886
O -0.4153 0.3251 -1.2846
C -0.0114 -1.3187 0.8067
O -0.3091 0.0338 0.9550
C 1.4285 -3.0891 0.0992
H 2.3216 -3.4227 -0.4091
C -0.8746 2.1830 0.1859
H 1.2631 3.8246 -0.5655
H 0.7655 4.0561 -2.2392
H -1.9028 2.1447 0.5525

Structure: CCCC(=O)Oc1ccccc1

22
C10H11Cl
C 3.3193 1.3858 -1.5715
C 0.9276 0.8672 -1.2135
H -1.3343 -2.8280 2.2680
H -1.9331 -1.4982 3.2505
C -0.1651 -0.4365 0.6413
C -2.5539 -0.6266 0.7370
Cl 4.4513 0.1005 -2.1272
C -1.2992 -0.9234 1.2781
H -3.6345 0.3567 -0.8307
H -0.2006 -1.6755 2.9657
H 2.9687 1.9004 -2.4608
C -2.6605 0.1340 -0.4181
H 0.7255 1.3729 -2.1529
C -1.1838 -1.7756 2.5106
H 2.4604 0.3025 0.1275
C 2.1972 0.7978 -0.7984
H 3.9228 2.0613 -0.9718
H 0.8055 -0.6709 1.0593
C -1.5159 0.6114 -1.0468
H -1.5991 1.2054 -1.9475
H -3.4462 -0.9973 1.2246
C -0.2522 0.3360 -0.5233

Structure: Cc1cccc(/C=C/CCl)c1

22
C10H11Cl
H 2.6786 -0.6761 1.2000
C 0.6223 -0.2154 0.7837
C 1.8766 -0.7494 0.4775
H -0.3749 1.8696 3.3743
H 0.9201 -0.0429 2.9272
H -2.1016 -0.3557 -2.1914
H -1.3982 0.0242 0.0943
H -0.9773 -1.0046 -3.3890
C 1.0688 -1.4499 -1.6802
C 2.0993 -1.3538 -0.7521
H -0.8302 3.4441 1.5602
C -0.1999 -0.9521 -1.3862
C -0.9566 2.3912 1.3288
C 0.4166 0.4285 2.0909
C -0.4086 -0.3388 -0.1529
C -1.3308 -1.1040 -2.3642
C -0.2948 1.5350 2.3479
H -1.7935 -2.0871 -2.2690
Cl -2.7402 2.1232 1.2998
H 1.2469 -1.9233 -2.6369
H -0.5991 2.1888 0.3255
H 3.0764 -1.7514 -0.9882

Structure: Cc1cccc(/C=C\CCl)c1

31
C14H15NO
C -0.8970 0.2247 -1.8628
H -4.3064 -2.3322 -1.0923
C 0.9098 0.7230 1.5418
C 2.1893 0.8660 2.0564
C 3.3113 0.8214 1.2270
H -1.8605 -2.3137 -1.2383
H 4.9051 2.0640 1.9526
H -0.7708 1.1669 -2.3911
H -0.1828 -0.4916 -2.2739
H 3.9596 0.5900 -0.8013
H -3.5919 -2.4651 0.5183
C -4.4851 -0.6313 0.0963
H 2.3205 1.0130 3.1208
C -2.3570 -1.4047 -0.8847
C -1.4505 -0.8406 0.2101
N -5.0499 0.3270 0.4113
O -1.3893 -1.2766 1.3307
H -3.0474 0.4346 -1.7751
C -0.6905 0.3624 -0.3539
C -3.7248 -1.8042 -0.3378
C 0.7086 0.5241 0.1731
H -1.2920 1.2174 -0.0159
H -2.5248 -0.7528 -2.9710
C 4.6913 1.0070 1.7905
C 3.1073 0.6276 -0.1348
H 4.7941 0.5003 2.7488
H 1.7075 0.3413 -1.7228
C 1.8244 0.4819 -0.6574
H 5.4480 0.6149 1.1136
C -2.3135 -0.3465 -1.9840
H 0.0574 0.7515 2.2059

Structure: Cc1ccc([C@H]2CC[C@H](CC#N)C2=O)cc1